Computed effects of one substituent (isolated molecules, 298.15 K, ±2 kJ/mol)

Bond dissociation enthalpy:

substituent    molecule                      product                           bond dissociation enthalpy (kJ/mol)
formyl         CN(C)CNC(=O)C(N)C=O           CN(C)CN[C]=O + N[CH]C=O           275.8
nitro          CN(C)CNC(=O)C(N)[N+](=O)[O-]  CN(C)CN[C]=O + N[CH][N+](=O)[O-]  293.2
carboxy        CN(C)CNC(=O)C(N)C(=O)O        CN(C)CN[C]=O + N[CH]C(=O)O        303.4
mercapto       CN(C)CNC(=O)C(N)S             CN(C)CN[C]=O + N[CH]S             326.8
cyclopropyl    CN(C)CNC(=O)C(N)C1CC1         CN(C)CN[C]=O + N[CH]C1CC1         334.9
chloro         CN(C)CNC(=O)C(N)Cl            CN(C)CN[C]=O + N[CH]Cl            345.1
isopropyl      CC(C)C(N)C(=O)NCN(C)C         CC(C)[CH]N + CN(C)CN[C]=O         345.8
methoxy        COC(N)C(=O)NCN(C)C            CO[CH]N + CN(C)CN[C]=O            348.7
hydroxymethyl  CN(C)CNC(=O)C(N)CO            CN(C)CN[C]=O + N[CH]CO            353.3
bromo          CN(C)CNC(=O)C(N)Br            CN(C)CN[C]=O + N[CH]Br            353.3
acetoxy        CC(=O)OC(N)C(=O)NCN(C)C       CC(=O)O[CH]N + CN(C)CN[C]=O       355.5
hydroxy        CN(C)CNC(=O)C(N)O             CN(C)CN[C]=O + N[CH]O             365.1

substituent      molecule                    product                             bond dissociation enthalpy (kJ/mol)
trimethylsilyl   C[Si](C)(C)C(CO)CCc1ccccc1  C[Si](C)(C)C(C[O])CCc1ccccc1 + [H]  436.5
H                OCCCCc1ccccc1               [O]CCCCc1ccccc1 + [H]               437.5
methyl           CC(CO)CCc1ccccc1            CC(C[O])CCc1ccccc1 + [H]            438.1
hydroxy          OCC(O)CCc1ccccc1            [O]CC(O)CCc1ccccc1 + [H]            440.6
trifluoromethyl  OCC(CCc1ccccc1)C(F)(F)F     [O]CC(CCc1ccccc1)C(F)(F)F + [H]     441.4
cyanomethyl      N#CCC(CO)CCc1ccccc1         N#CCC(C[O])CCc1ccccc1 + [H]         441.6
hydroxymethyl    OCC(CO)CCc1ccccc1           [O]CC(CO)CCc1ccccc1 + [H]           443.3
chloro           OCC(Cl)CCc1ccccc1           [O]CC(Cl)CCc1ccccc1 + [H]           448.1

Deprotonation enthalpy:

substituent      molecule                  product                   deprotonation enthalpy (kJ/mol)
methylsulfonyl   CS(=O)(=O)c1cc(Cl)[nH]n1  CS(=O)(=O)c1cc(Cl)[n-]n1  1359.5
trifluoromethyl  FC(F)(F)c1cc(Cl)[nH]n1    FC(F)(F)c1cc(Cl)[n-]n1    1380.2
acetyl           CC(=O)c1cc(Cl)[nH]n1      CC(=O)c1cc(Cl)[n-]n1      1387.4
carbamoyl        NC(=O)c1cc(Cl)[nH]n1      NC(=O)c1cc(Cl)[n-]n1      1387.9
bromo            Clc1cc(Br)n[nH]1          Clc1cc(Br)n[n-]1          1394.9
ethynyl          C#Cc1cc(Cl)[nH]n1         C#Cc1cc(Cl)[n-]n1         1403.2
acetamido        CC(=O)Nc1cc(Cl)[nH]n1     CC(=O)Nc1cc(Cl)[n-]n1     1408.1
hydroxymethyl    OCc1cc(Cl)[nH]n1          OCc1cc(Cl)[n-]n1          1408.1
benzyl           Clc1cc(Cc2ccccc2)n[nH]1   Clc1cc(Cc2ccccc2)n[n-]1   1424.7
cyclopropyl      Clc1cc(C2CC2)n[nH]1       Clc1cc(C2CC2)n[n-]1       1435.4
ethyl            CCc1cc(Cl)[nH]n1          CCc1cc(Cl)[n-]n1          1439.4
dimethylamino    CN(C)c1cc(Cl)[nH]n1       CN(C)c1cc(Cl)[n-]n1       1441.4